Computed tautomers (isolated molecules, 298.15 K, machine-learned potential, ±0.4 kcal/mol)

tautomer A: tautomer B | ΔH (A to B) (kcal/mol) | ΔG (A to B) (kcal/mol) | B at equilibrium (%)
- C=CC(=CO)C(C)C: C=CC(C=O)C(C)C | -5.4 | -6.0 | >99